**Reaction enthalpies from bond strengths, calculated (isolated molecules, 298.15 K, bond dissociation enthalpies in kJ/mol, ±2 kJ/mol)**

CC(CN)CCF + F (hydrogen fluoride) -> NCC(F)CCF + C (methane)
Broken: C-C in CC(CN)CCF 368.8, F-H in F (hydrogen fluoride) 570.3
Formed: C-F in NCC(F)CCF 485.1, C-H in C (methane) 438.0
ΔH = 939.1 - 923.1 = 16.0 kJ/mol

CC(CN)CCN(C)C + C (methane) -> CCC(C)CN + CN(C)C (trimethylamine)
Broken: C-C in CC(CN)CCN(C)C 338.6, C-H in C (methane) 438.0
Formed: C-C in CCC(C)CN 371.8, C-H in CN(C)C (trimethylamine) 386.8
ΔH = 776.6 - 758.6 = 18.0 kJ/mol

CC(CO)CCC(C)(C)C + C (methane) -> CCCC(C)(C)C + CCCO (1-propanol)
Broken: C-C in CC(CO)CCC(C)(C)C 363.7, C-H in C (methane) 438.0
Formed: C-C in CCCC(C)(C)C 371.0, C-H in CCCO (1-propanol) 414.1
ΔH = 801.7 - 785.1 = 16.6 kJ/mol

CC(CO)CCC(F)(F)F + O (water) -> OCCC(F)(F)F + CCCO (1-propanol)
Broken: C-C in CC(CO)CCC(F)(F)F 371.7, O-H in O (water) 496.4
Formed: C-O in OCCC(F)(F)F 395.2, C-H in CCCO (1-propanol) 414.1
ΔH = 868.1 - 809.3 = 58.8 kJ/mol

CC(CO)CCCO + C (methane) -> CCC(C)CO + CCO (ethanol)
Broken: C-C in CC(CO)CCCO 373.0, C-H in C (methane) 438.0
Formed: C-C in CCC(C)CO 371.6, C-H in CCO (ethanol) 426.3
ΔH = 811.0 - 797.9 = 13.1 kJ/mol

CC(Cl)CCBr + OO (hydrogen peroxide) -> CC(O)(Cl)CCBr + O (water)
Broken: C-H in CC(Cl)CCBr 406.5, O-O in OO (hydrogen peroxide) 209.5
Formed: C-O in CC(O)(Cl)CCBr 405.8, H-O in O (water) 496.4
ΔH = 616.0 - 902.2 = -286.2 kJ/mol